## Geometry and vibrations (calculated, gas phase, Å, at the energy minimum)

### O=C(NCC(F)(F)F)OCF, C4H5F4NO2

16
O=C(NCC(F)(F)F)OCF C4H5F4NO2
H 1.0327 -1.4524 -2.6223
C 0.5147 -0.1302 -0.6197
C -0.0070 0.4631 1.6747
F 2.1103 0.1554 -3.1007
F -1.2317 -0.2873 3.5219
H 0.7691 -0.2747 1.8600
H -0.6369 1.4569 -0.0973
O 0.2162 0.2787 -1.8881
F -1.6583 -1.2250 1.6255
O 1.1920 -1.0855 -0.3476
C -1.3152 -0.0778 2.2069
C 0.8846 -0.4140 -2.9001
H 0.2206 1.3741 2.2249
N -0.0703 0.7122 0.2653
F -2.3152 0.7909 1.9968
H 0.2944 -0.2844 -3.8002

Harmonic vibrations (cm^-1): 31, 48, 59, 78, 103, 225, 244, 314, 359, 384, 457, 483, 537, 551, 626, 671, 702, 785, 850, 898, 1020, 1077, 1098, 1186, 1203, 1205, 1220, 1253, 1314, 1324, 1341, 1435, 1462, 1476, 1519, 1577, 1828, 3089, 3111, 3158, 3188, 3665
Zero-point energy: 2.923 eV
Entropy at 298.15 K (vibrations below 60 cm^-1 counted as 60): 437.9 J/(mol K)
Rotational constants (GHz): 3.173, 0.449, 0.439

### NC(=O)[C@H]1CCC[C@H](S(=O)(=O)Nc2cccnn2)SC1, C11H16N4O3S2

36
NC(=O)[C@H]1CCC[C@H](S(=O)(=O)Nc2cccnn2)SC1 C11H16N4O3S2
N -2.2299 -1.4711 -0.9373
S 0.7575 -0.2126 -0.8249
O 3.7182 1.9230 0.0666
H 1.6522 -1.9381 0.5788
H 4.4419 1.1014 -2.1505
C 3.1692 -0.3676 0.5920
H -4.3196 -0.2467 0.3154
H 4.1303 -0.5643 -1.8254
C 3.6629 0.7676 -0.3034
N -3.4464 0.9080 -3.2498
N -2.7259 -0.0359 -2.6477
O -2.5700 -1.1481 1.5049
O -0.7892 -2.6584 0.6512
S -1.5428 -1.4514 0.5603
H -1.5596 -1.7622 -1.6416
H 4.0296 -1.0314 0.7397
C 1.4514 0.9371 2.0549
H 3.5728 0.8096 2.3122
C 2.0871 -1.2048 -0.0981
H 2.7151 -0.6853 2.6528
H -5.6557 1.5834 -0.8061
C -4.4513 1.4714 -2.5918
H -4.9832 2.2373 -3.1375
C -0.3943 -0.0672 0.5517
C 2.7680 0.1633 1.9652
C -4.8177 1.1086 -1.2945
H 2.4970 -1.7659 -0.9371
C -3.0360 -0.4185 -1.4135
C -4.0973 0.1167 -0.6747
H 1.4336 1.4240 3.0303
H -0.5879 0.4353 2.5995
H 1.4303 1.7321 1.3097
N 4.0483 0.3960 -1.5552
H -1.0013 0.8107 0.3198
C 0.2045 0.0522 1.9572
H 0.4382 -0.9484 2.3269

Harmonic vibrations (cm^-1): 17, 26, 40, 54, 64, 85, 103, 130, 148, 170, 200, 215, 230, 263, 281, 302, 314, 328, 348, 368, 385, 414, 442, 468, 508, 514, 542, 548, 588, 622, 626, 638, 669, 700, 708, 715, 763, 801, 812, 824, 847, 856, 864, 898, 921, 957, 976, 998, 1007, 1016, 1037, 1067, 1071, 1082, 1093, 1120, 1141, 1179, 1188, 1195, 1198, 1200, 1219, 1237, 1244, 1291, 1306, 1309, 1320, 1346, 1355, 1374, 1392, 1403, 1412, 1419, 1470, 1475, 1476, 1482, 1495, 1509, 1609, 1627, 1629, 1766, 3003, 3032, 3046, 3053, 3064, 3069, 3099, 3103, 3106, 3122, 3198, 3214, 3241, 3525, 3610, 3748
Zero-point energy: 7.704 eV
Entropy at 298.15 K (vibrations below 60 cm^-1 counted as 60): 595.8 J/(mol K)
Rotational constants (GHz): 0.526, 0.179, 0.157